Computed conformers (isolated molecules, atoms numbered as in the SMILES, hydrogens last, ±0.4 kJ/mol)

**N[C@@](F)(n1cnnc1OC(=O)O)C(F)(F)F**

conformer	shape	ΔE (kJ/mol)
1	H17-N1-C2-F3 -164°; N1-C2-N4-C5 -146°; N7-C8-O9-C10 -1°; C8-O9-C10-O11 -180°; O9-C10-O12-H20 0°; hydrogen bond O12-H···N7 1.67 Å	0.0
2	H17-N1-C2-F3 61°; N1-C2-N4-C5 -147°; N7-C8-O9-C10 99°; C8-O9-C10-O11 5°; O9-C10-O12-H20 2°	1.9
3	H17-N1-C2-F3 60°; N1-C2-N4-C5 66°; N7-C8-O9-C10 -110°; C8-O9-C10-O11 -4°; O9-C10-O12-H20 180°	4.5
4	H17-N1-C2-F3 62°; N1-C2-N4-C5 48°; N7-C8-O9-C10 -103°; C8-O9-C10-O11 -3°; O9-C10-O12-H20 -2°	9.8
5	H17-N1-C2-F3 65°; N1-C2-N4-C5 24°; N7-C8-O9-C10 70°; C8-O9-C10-O11 -172°; O9-C10-O12-H20 180°	18.7

**N[C@@H](F)[C@@H]1C[C@@](N)(C(F)(F)F)C[C@@H](C(F)F)[C@H]1F**

conformer	shape	ΔE (kJ/mol)
1	H19-N1-C2-F3 64°; N1-C2-C4-C5 -167°; C5-C6-N7-H25 173°; C5-C6-C8-F9 60°; C12-C13-C14-F15 -59°; C2 on C4 axial; N7 on C6 axial; C8 on C6 equatorial; C14 on C13 equatorial; F18 on C17 axial	0.0
2	H19-N1-C2-F3 63°; N1-C2-C4-C5 -169°; C5-C6-N7-H25 171°; C5-C6-C8-F9 -179°; C12-C13-C14-F15 178°; C2 on C4 axial; N7 on C6 axial; C8 on C6 equatorial; C14 on C13 equatorial; F18 on C17 axial	10.1
3	H19-N1-C2-F3 -171°; N1-C2-C4-C5 81°; C5-C6-N7-H25 -178°; C5-C6-C8-F9 -179°; C12-C13-C14-F15 -60°; C2 on C4 axial; N7 on C6 axial; C8 on C6 equatorial; C14 on C13 equatorial; F18 on C17 axial; hydrogen bond N1-H···N7 2.07 Å	22.2

**N[C@@H](F)[C@@H]1C[C@](N)(C(F)(F)F)C[C@@H](C(F)F)[C@@H]1F**

conformer	shape	ΔE (kJ/mol)
1	H19-N1-C2-F3 -58°; N1-C2-C4-C5 -174°; C5-C6-N7-H25 -61°; C5-C6-C8-F9 61°; C12-C13-C14-F15 -171°; C2 on C4 equatorial; N7 on C6 axial; C8 on C6 equatorial; C14 on C13 axial; F18 on C17 axial	0.0
2	H19-N1-C2-F3 -60°; N1-C2-C4-C5 -174°; C5-C6-N7-H25 -52°; C5-C6-C8-F9 60°; C12-C13-C14-F15 115°; C2 on C4 equatorial; N7 on C6 axial; C8 on C6 equatorial; C14 on C13 axial; F18 on C17 axial	15.8
3	H19-N1-C2-F3 -61°; N1-C2-C4-C5 54°; C5-C6-N7-H25 -67°; C5-C6-C8-F9 56°; C12-C13-C14-F15 56°	17.3
4	H19-N1-C2-F3 -61°; N1-C2-C4-C5 53°; C5-C6-N7-H25 -66°; C5-C6-C8-F9 56°; C12-C13-C14-F15 178°	21.7
5	H19-N1-C2-F3 -57°; N1-C2-C4-C5 -175°; C5-C6-N7-H25 19°; C5-C6-C8-F9 -63°; C12-C13-C14-F15 -51°; C2 on C4 equatorial; N7 on C6 axial; C8 on C6 equatorial; C14 on C13 axial; F18 on C17 axial	25.1

**N[C@@H](F)c1onc(/C(Br)=C/c2nc(C(=O)C(=O)O)ns2)c1C=O**

conformer	shape	ΔE (kJ/mol)
1	H24-N1-C2-F3 65°; N1-C2-C4-O5 -51°; N6-C7-C8-Br9 132°; C8-C10-C11-N12 180°; N12-C13-C14-O15 159°	0.0
2	H24-N1-C2-F3 66°; N1-C2-C4-O5 130°; N6-C7-C8-Br9 -135°; C8-C10-C11-N12 -6°; N12-C13-C14-O15 8°; hydrogen bond N1-H···O23 2.05 Å	5.1
3	H24-N1-C2-F3 66°; N1-C2-C4-O5 133°; N6-C7-C8-Br9 131°; C8-C10-C11-N12 8°; N12-C13-C14-O15 5°; hydrogen bond N1-H···O23 2.02 Å	7.0
4	H24-N1-C2-F3 65°; N1-C2-C4-O5 -51°; N6-C7-C8-Br9 135°; C8-C10-C11-N12 6°; N12-C13-C14-O15 -32°; hydrogen bond O18-H···O15 2.04 Å	9.1
5	H24-N1-C2-F3 -60°; N1-C2-C4-O5 -51°; N6-C7-C8-Br9 134°; C8-C10-C11-N12 3°; N12-C13-C14-O15 -8°	9.8

**N[C@@H](F)c1onc(/C(Br)=C\c2nc(C(=O)C(=O)O)ns2)c1C=O**

conformer	shape	ΔE (kJ/mol)
1	H24-N1-C2-F3 -61°; N1-C2-C4-O5 148°; N6-C7-C8-Br9 92°; C8-C10-C11-N12 -13°; N12-C13-C14-O15 -178°; hydrogen bond N1-H···O23 1.98 Å; hydrogen bond O18-H···N1 1.81 Å	0.0
2	H24-N1-C2-F3 54°; N1-C2-C4-O5 -67°; N6-C7-C8-Br9 -91°; C8-C10-C11-N12 7°; N12-C13-C14-O15 172°; hydrogen bond O18-H···N1 1.84 Å	12.9
3	H24-N1-C2-F3 -68°; N1-C2-C4-O5 144°; N6-C7-C8-Br9 -78°; C8-C10-C11-N12 11°; N12-C13-C14-O15 -171°; hydrogen bond N1-H···O23 1.96 Å	19.1
4	H24-N1-C2-F3 65°; N1-C2-C4-O5 75°; N6-C7-C8-Br9 75°; C8-C10-C11-N12 -3°; N12-C13-C14-O15 -7°; hydrogen bond N1-H···O15 2.17 Å; hydrogen bond O18-H···N19 1.80 Å	27.0
5	H24-N1-C2-F3 63°; N1-C2-C4-O5 84°; N6-C7-C8-Br9 62°; C8-C10-C11-N12 14°; N12-C13-C14-O15 -30°; hydrogen bond N1-H···O15 2.25 Å; hydrogen bond O18-H···O15 2.06 Å	28.7

**NC(N)(O)[C@@]1(C(F)F)CS[C@@H](/C=N/O)C1**

conformer	shape	ΔE (kJ/mol)
1	H16-N1-C2-N3 -52°; N1-C2-N3-H18 -168°; N1-C2-O4-H20 -76°; N1-C2-C5-C6 -71°; C2-C5-C6-F7 -177°	0.0
2	H16-N1-C2-N3 -180°; N1-C2-N3-H18 -169°; N1-C2-O4-H20 -77°; N1-C2-C5-C6 -175°; C2-C5-C6-F7 -176°	1.2
3	H16-N1-C2-N3 -166°; N1-C2-N3-H18 -173°; N1-C2-O4-H20 -78°; N1-C2-C5-C6 57°; C2-C5-C6-F7 66°	4.0
4	H16-N1-C2-N3 -56°; N1-C2-N3-H18 -47°; N1-C2-O4-H20 40°; N1-C2-C5-C6 -70°; C2-C5-C6-F7 177°	4.4
5	H16-N1-C2-N3 85°; N1-C2-N3-H18 -88°; N1-C2-O4-H20 -130°; N1-C2-C5-C6 60°; C2-C5-C6-F7 -62°	9.6